**Computed enthalpies of isomers (gas phase, 298.15 K)**

C5H12N2O5S2 (±3 kJ/mol)

isomer,relative enthalpy (kJ/mol)
NS(=O)(=O)[C@@H]1N[C@@H](O)S[C@@H]1OCCO,86.3
CS(=O)(=O)CNC(=O)NCS(C)(=O)=O,0.0

C8H10N2O2 (±0.9 kJ/mol)

isomer,relative enthalpy (kJ/mol)
CC#C[C@@H]1C(=O)N[C@H]1NC(C)=O,9.5
CC#C[C@@H]1C(=O)N[C@@H]1NC(C)=O,0.0

C5H8OS (±1.4 kJ/mol)

isomer,relative enthalpy (kJ/mol)
COCC1=C[C@@H]1S,60.0
C[S@@](=O)[C@@H]1[C@@H]2C[C@@H]21,49.6
CO[C@@H]1C=C1SC,38.3
OCCC1=C[C@@H]1S,0.0

C14H19N3O3S (±1.3 kJ/mol)

isomer,relative enthalpy (kJ/mol)
C[C@@H](c1cnnnc1)[C@@H]1CS[C@@H]2OCC[C@H]2C[C@@H]1C(=O)O,17.0
C[C@@H](c1cnnnc1)[C@@H]1CS[C@@H]2OCC[C@@H]2C[C@H]1C(=O)O,3.2
C[C@@H](c1cnnnc1)[C@@H]1CS[C@H]2OCC[C@H]2C[C@@H]1C(=O)O,1.1
C[C@@H](c1cnnnc1)[C@@H]1CS[C@@H]2OCC[C@@H]2C[C@@H]1C(=O)O,0.0

C6H15NO2 (±0.8 kJ/mol)

isomer,relative enthalpy (kJ/mol)
CC[C@@H](O)[C@H](O)CCN,9.5
CC[C@@H](O)[C@@H](O)CCN,0.0

C7H8F3NO3 (±1 kJ/mol)

isomer,relative enthalpy (kJ/mol)
O=C1CC[C@@H]([N+](=O)[O-])C[C@H]1C(F)(F)F,4.5
O=C1CC[C@@H]([N+](=O)[O-])C[C@@H]1C(F)(F)F,0.0